**Bond dissociation enthalpies (computed, isolated molecules, 298.15 K, from a machine-learned potential, ±1.8 kJ/mol)**

**NCc1ncon1**

bond,radicals formed,bond dissociation enthalpy (kJ/mol)
C-N,[NH2] + [CH2]c1ncon1,323
C-H,N[CH]c1ncon1 + [H],339
N-H,[NH]Cc1ncon1 + [H],425
C-C,[CH2]N + [c]1ncon1,441
C-H,NCc1n[c]on1 + [H],497

**NCc1nncs1**

bond,radicals formed,bond dissociation enthalpy (kJ/mol)
C-N,[NH2] + [CH2]c1nncs1,314
C-H,N[CH]c1nncs1 + [H],327
C-C,[CH2]N + [c]1nncs1,417
N-H,[NH]Cc1nncs1 + [H],421
C-H,NCc1nn[c]s1 + [H],474

**NCc1nnn[nH]1**

bond,radicals formed,bond dissociation enthalpy (kJ/mol)
C-N,[NH2] + [CH2]c1nnn[nH]1,329
C-H,N[CH]c1nnn[nH]1 + [H],345
N-H,[NH]Cc1nnn[nH]1 + [H],420
C-C,[CH2]N + [c]1nnn[nH]1,453
N-H,NCC1=NN=N[N]1 + [H],460

**NCc1nnon1**

bond,radicals formed,bond dissociation enthalpy (kJ/mol)
C-N,[NH2] + [CH2]c1nnon1,320
C-H,N[CH]c1nnon1 + [H],338
N-H,[NH]Cc1nnon1 + [H],429
C-C,[CH2]N + [c]1nnon1,456

**NCc1nnsn1**

bond,radicals formed,bond dissociation enthalpy (kJ/mol)
C-N,[NH2] + [CH2]c1nnsn1,316
C-H,N[CH]c1nnsn1 + [H],323
N-H,[NH]Cc1nnsn1 + [H],424
C-C,[CH2]N + [c]1nnsn1,427

**NCc1nsnc1CO**

bond,radicals formed,bond dissociation enthalpy (kJ/mol)
C-N,[NH2] + [CH2]c1nsnc1CO,321
C-H,N[CH]c1nsnc1CO + [H],333
C-H,NCc1nsnc1[CH]O + [H],337
C-O,[CH2]c1nsnc1CN + [OH],354
C-C,[CH2]N + OCc1[c]nsn1,420
N-H,[NH]Cc1nsnc1CO + [H],427
C-C,NCc1[c]nsn1 + [CH2]O,433
O-H,NCc1nsnc1C[O] + [H],451

**NCc1oncc1O**

bond,radicals formed,bond dissociation enthalpy (kJ/mol)
C-N,[NH2] + [CH2]c1oncc1O,310
C-H,N[CH]c1oncc1O + [H],348
O-H,NCc1oncc1[O] + [H],356
N-H,[NH]Cc1oncc1O + [H],420
C-C,[CH2]N + Oc1[c]onc1,456
C-O,NCc1[c]cno1 + [OH],489
C-H,NCc1on[c]c1O + [H],491

**NCc1scnc1NO**

bond,radicals formed,bond dissociation enthalpy (kJ/mol)
N-O,[NH]c1ncsc1CN + [OH],199
O-H,NCc1scnc1N[O] + [H],304
C-N,[NH2] + [CH2]c1scnc1NO,306
N-H,NCc1scnc1[N]O + [H],315
C-H,N[CH]c1scnc1NO + [H],336
C-N,NCc1[c]ncs1 + [NH]O,371
C-C,[CH2]N + ONc1[c]scn1,419
N-H,[NH]Cc1scnc1NO + [H],430
C-H,NCc1s[c]nc1NO + [H],467